Computed geometry (gas phase, Å, at the energy minimum):

43
C16H20N4OS2
H -0.7182 -0.0227 -1.9808
N 1.1139 0.2669 -0.0207
C -2.9931 1.3026 -0.9093
C 5.0041 -1.7126 0.6435
H -3.2529 0.2903 -1.2359
N 5.6239 -2.4238 -1.5666
H -1.8053 -1.2979 -0.4588
C -0.5649 0.9996 -1.6214
C 3.8845 -1.0166 0.1108
H -2.3241 2.2736 0.8735
H -3.9908 3.2087 -0.7408
O 1.6491 1.2229 1.9662
C 3.1404 -0.3821 1.0997
H -0.9178 0.5735 1.7857
C 1.9091 0.4430 1.0627
C -2.5306 1.2463 0.5538
H -0.5186 -1.6040 0.6934
H 5.8439 -2.0126 2.6737
H -5.0669 1.8278 -0.5345
H 0.2380 1.4326 -2.2202
H -1.6432 2.8504 -1.5255
N 4.5743 -1.6971 -2.0959
C -0.1462 0.9816 -0.1598
H -2.1116 -1.5756 2.4213
H -2.1597 1.8011 -2.8318
H -4.4349 -1.5622 2.0362
C -4.2103 2.1980 -1.0919
H -4.4807 2.2618 -2.1462
H 6.6834 -2.9874 0.0621
C 5.1018 -1.5884 2.0182
H -4.1054 -1.2637 0.3282
S -3.8187 0.6915 1.7156
C -3.7417 -1.0932 1.3416
S 3.8497 -0.6312 2.6294
C -1.4664 -1.0823 0.5573
C 3.7622 -1.0438 -1.3133
N -2.4346 -1.6837 1.4670
C -1.2483 0.4223 0.7548
H 1.2793 -0.5301 -0.6102
C 5.8308 -2.4139 -0.2806
C -1.8450 1.8060 -1.7871
H 0.0507 2.0068 0.1624
H 2.9910 -0.4823 -1.8259
SMILES: C[C@H]1CC[C@H](NC(=O)c2scc3cnncc23)[C@@H]2CNCS[C@@H]21

46
C15H28N2S
H 1.3961 -0.8446 2.7821
C 1.7926 1.4910 -3.9953
H -1.8367 0.8851 0.5541
N -1.3924 -3.8729 2.1231
H -0.7729 2.7970 -2.0359
N 0.3964 2.1490 0.1567
H -0.2801 1.0401 -3.7378
S 2.3987 0.2073 -2.8668
C -2.0007 -1.6865 2.8911
H 2.7792 1.9328 -1.2352
H -2.5169 -3.5404 3.8720
H 0.1847 -0.5562 0.6555
H 0.5303 2.0300 2.2095
C 0.6632 1.5113 -1.1273
H 2.9010 0.6606 -5.6631
C 0.7466 1.3888 1.3513
C 0.2536 2.4822 -2.2263
C -0.0608 0.1050 1.4949
C 2.1151 1.0660 -1.3054
H 0.1329 -2.7320 1.1782
H 1.8149 1.1358 1.4084
H 0.1837 0.1082 3.6172
H -3.4116 -3.2908 2.3732
C 0.3752 1.9088 -3.6327
H 0.0294 0.6227 -1.2011
C -1.5635 0.3589 1.4688
H -2.0856 -1.5892 0.7421
H -3.4092 -0.7698 1.5482
C 1.8811 0.9472 -5.4113
H -2.4387 -1.1479 3.7353
H 1.5491 1.7039 -6.1224
C -0.4872 -1.8540 3.0755
C -2.4445 -3.1465 2.8555
H -0.3106 -2.1552 4.1116
H -1.8207 1.0240 2.3016
H 0.8526 3.0523 0.1827
C -0.1618 -3.0588 2.1782
H 0.6672 -3.6355 2.5897
H 0.0394 2.6570 -4.3567
H 2.4079 0.3574 -0.5309
C -2.3333 -0.9496 1.5966
H 1.2418 0.0709 -5.5216
H -1.6748 -3.9971 1.1632
H 2.4585 2.3530 -3.8926
H 0.8806 3.3787 -2.1471
C 0.3302 -0.5980 2.7931
SMILES: C[C@H]1CC[C@H](NC[C@@H]2CC[C@H]3CNC[C@H]3C2)CS1